Calculated positions (Å) and forces (eV/Å, ±0.009), distorted molecules. Atoms in the order of the SMILES, hydrogens last

# C=CC[C@@H](C=C)C[C@@H](C#N)C=C

Energy above the relaxed shape: 5.784 eV

C1: at (1.598, -2.863, 1.982); force (-5.490, 2.005, -5.157)
C2: at (0.501, -2.518, 1.224); force (4.865, 0.426, -1.854)
C3: at (0.729, -2.013, -0.271); force (-4.099, 4.845, 7.489)
C4: at (0.311, -0.418, -0.391); force (1.421, -2.547, 0.577)
C5: at (0.672, -0.061, -1.790); force (-4.548, -3.803, -1.045)
C6: at (1.614, 0.715, -2.132); force (3.658, 5.764, -0.240)
C7: at (-1.112, -0.324, -0.031); force (-2.408, 1.914, -6.653)
C8: at (-1.535, 1.252, -0.183); force (1.450, -1.382, -0.854)
C9: at (-2.941, 1.389, 0.024); force (-7.242, 0.551, -0.382)
N10: at (-4.162, 1.479, 0.041); force (6.059, -0.463, 0.148)
C11: at (-0.799, 2.081, 0.815); force (-12.240, -15.287, 6.993)
C12: at (-0.123, 2.973, 0.646); force (14.740, 18.286, -3.937)
H13: at (2.492, -2.641, 1.645); force (4.352, 0.514, -1.526)
H14: at (1.413, -3.154, 2.871); force (-0.691, -2.063, 6.112)
H15: at (-0.453, -2.535, 1.604); force (-2.081, -0.357, 0.721)
H16: at (1.634, -2.138, -0.538); force (6.315, -0.997, -1.915)
H17: at (0.061, -2.504, -0.780); force (-3.376, -2.624, -3.447)
H18: at (0.789, 0.220, 0.379); force (0.677, -0.544, -0.681)
H19: at (0.050, -0.646, -2.645); force (1.367, 1.316, 2.066)
H20: at (2.077, 1.393, -1.283); force (-0.539, -1.602, -1.753)
H21: at (1.797, 1.128, -3.162); force (-0.035, -1.045, 1.073)
H22: at (-1.321, -0.576, 0.906); force (-0.809, -1.291, 3.867)
H23: at (-1.793, -0.986, -0.816); force (1.487, 1.689, 2.061)
H24: at (-1.257, 1.643, -1.213); force (-0.437, -0.644, 1.036)
H25: at (-1.029, 1.841, 1.952); force (0.098, -0.045, -2.251)
H26: at (0.477, 3.731, 1.446); force (-1.969, -2.483, -1.994)
H27: at (0.187, 3.256, -0.428); force (-0.527, -0.134, 1.545)

# CC(=O)C[C@@H]1O[C@H]1[C@H]1CO1

Energy above the relaxed shape: 0.974 eV

C1: at (-2.706, -1.284, 0.543); force (0.270, -0.703, -0.122)
C2: at (-2.042, -0.471, -0.563); force (2.978, -5.386, 1.570)
O3: at (-2.337, 0.578, -0.919); force (-2.302, 5.349, -1.440)
C4: at (-0.738, -1.115, -1.183); force (-3.015, 1.433, -0.015)
C5: at (0.451, -0.526, -0.610); force (0.998, 1.125, 1.821)
O6: at (0.395, -0.167, 0.849); force (0.545, -1.967, 0.415)
C7: at (0.613, 0.843, -0.036); force (-2.252, 0.048, -2.248)
C8: at (1.873, 1.532, -0.132); force (3.189, 1.019, 1.924)
C9: at (2.744, 1.518, 1.120); force (-1.539, -2.143, 0.019)
O10: at (3.045, 0.682, -0.045); force (-0.542, 1.008, 0.406)
H11: at (-3.043, -2.268, 0.178); force (-0.050, 0.434, -0.264)
H12: at (-3.553, -0.755, 0.960); force (0.023, 0.101, 0.178)
H13: at (-1.962, -1.583, 1.308); force (-0.290, 0.659, -0.303)
H14: at (-0.879, -2.133, -1.021); force (0.597, -2.029, 0.301)
H15: at (-0.816, -0.932, -2.245); force (0.198, 0.116, -0.366)
H16: at (1.364, -1.013, -0.863); force (0.679, -0.161, 0.080)
H17: at (-0.261, 1.469, -0.103); force (-0.079, 0.546, -0.319)
H18: at (1.985, 2.444, -0.756); force (-0.312, -0.968, 0.177)
H19: at (2.324, 0.872, 2.010); force (0.997, 1.547, -1.788)
H20: at (3.462, 2.301, 1.321); force (-0.093, -0.027, -0.028)

# CP(C)[C@H]1CC[C@H](CO)CC1

Energy above the relaxed shape: 6.481 eV

C1: at (-0.479, -3.600, 0.514); force (0.423, -2.050, -4.811)
P2: at (-1.381, -2.322, -0.466); force (0.264, 2.879, -0.379)
C3: at (-0.889, -2.666, -2.213); force (0.652, -3.299, 2.621)
C4: at (-0.243, -0.698, -0.290); force (1.204, -3.001, 2.572)
C5: at (-0.690, 0.558, -1.144); force (-7.344, -15.476, -3.840)
C6: at (0.099, 1.494, -0.934); force (12.744, 12.805, 1.808)
C7: at (0.254, 2.035, 0.583); force (-4.422, 5.733, -5.640)
C8: at (1.133, 3.362, 0.684); force (1.591, -6.569, 5.391)
O9: at (1.058, 3.771, 2.108); force (-6.959, -11.308, -3.993)
C10: at (0.604, 1.006, 1.382); force (-0.909, -4.460, 6.737)
C11: at (-0.210, -0.326, 1.291); force (-0.821, 3.101, -3.589)
H12: at (-0.978, -4.623, 0.228); force (0.626, 1.911, 1.190)
H13: at (0.562, -3.724, 0.108); force (-0.623, 0.311, 0.764)
H14: at (-0.528, -3.270, 1.482); force (-0.053, 0.074, 2.547)
H15: at (0.218, -2.847, -2.184); force (-0.868, 0.568, -0.709)
H16: at (-1.351, -3.700, -2.175); force (0.431, 0.840, -1.219)
H17: at (-1.320, -2.031, -2.939); force (-0.168, 0.490, -0.690)
H18: at (0.856, -1.128, -0.462); force (-1.982, 1.213, -0.306)
H19: at (-0.611, 0.074, -2.332); force (-0.715, 1.664, 3.039)
H20: at (-1.714, 0.552, -0.783); force (-0.536, 1.008, -0.626)
H21: at (1.241, 1.301, -1.256); force (-2.053, -0.411, 0.658)
H22: at (-0.014, 2.332, -1.621); force (-0.604, 0.713, 0.222)
H23: at (-0.851, 2.409, 0.678); force (1.618, -0.640, 0.778)
H24: at (2.131, 2.938, 0.477); force (-0.012, 1.098, -0.232)
H25: at (0.732, 3.995, 0.078); force (-1.822, 4.268, -3.660)
H26: at (1.480, 4.447, 2.258); force (6.903, 10.874, 2.019)
H27: at (1.548, 0.662, 1.257); force (3.453, -0.493, -0.765)
H28: at (0.583, 1.309, 2.470); force (0.008, -0.139, -0.878)
H29: at (0.164, -1.044, 1.939); force (0.871, -1.441, 0.836)
H30: at (-1.197, -0.047, 1.605); force (-0.898, -0.261, 0.155)